Deprotonation enthalpies (computed, gas phase, 298.15 K, ±0.5 kcal/mol)

CC1OC1CN:

| ion formed | atom | deprotonation enthalpy (kcal/mol) |
| --- | --- | --- |
| CC1OC1C[NH-] | N | 391.7 |

Cc1cccc(N[N+](=O)[O-])c1:

| ion formed | atom | deprotonation enthalpy (kcal/mol) |
| --- | --- | --- |
| Cc1cccc([N-][N+](=O)[O-])c1 | N | 332.8 |

CC(=O)NCC(=O)CN:

| ion formed | atom | deprotonation enthalpy (kcal/mol) |
| --- | --- | --- |
| CC(=O)N[CH-]C(=O)CN | C | 349.0 |
| CC(=O)[N-]CC(=O)CN | N | 350.2 |
| CC(=O)NCC(=O)[CH-]N | C | 352.8 |
| [CH2-]C(=O)NCC(=O)CN | C | 366.1 |

N#CC1=CCCS1(=O)=O:

| ion formed | atom | deprotonation enthalpy (kcal/mol) |
| --- | --- | --- |
| N#CC1=CC[CH-]S1(=O)=O | C | 356.3 |

COc1c2c(nn1CNc1ccccc1)CCCCC2:

| ion formed | atom | deprotonation enthalpy (kcal/mol) |
| --- | --- | --- |
| COc1c2c(nn1C[N-]c1ccccc1)CCCCC2 | N | 358.3 |

COC(=O)CS(=O)(=O)NCC(C)C:

| ion formed | atom | deprotonation enthalpy (kcal/mol) |
| --- | --- | --- |
| COC(=O)[CH-]S(=O)(=O)NCC(C)C | C | 340.7 |
| COC(=O)CS(=O)(=O)[N-]CC(C)C | N | 342.6 |

C=Cc1ccc(C(=O)OC)cc1C(N)=O:

| ion formed | atom | deprotonation enthalpy (kcal/mol) |
| --- | --- | --- |
| C=Cc1ccc(C(=O)OC)cc1C([NH-])=O | N | 349.9 |

COC(=O)N1CCC(S)CC1:

| ion formed | atom | deprotonation enthalpy (kcal/mol) |
| --- | --- | --- |
| COC(=O)N1CCC([S-])CC1 | S | 345.4 |

CS(=O)(=O)CC=NCC=O:

| ion formed | atom | deprotonation enthalpy (kcal/mol) |
| --- | --- | --- |
| CS(=O)(=O)CC=N[CH-]C=O | C | 335.7 |
| CS(=O)(=O)[CH-]C=NCC=O | C | 339.6 |
| [CH2-]S(=O)(=O)CC=NCC=O | C | 359.6 |

CC(=O)Oc1cnc(CO)cn1:

| ion formed | atom | deprotonation enthalpy (kcal/mol) |
| --- | --- | --- |
| [CH2-]C(=O)Oc1cnc(CO)cn1 | C | 352.4 |
| CC(=O)Oc1cnc(C[O-])cn1 | O | 361.5 |

CNS(=O)(=O)CSC:

| ion formed | atom | deprotonation enthalpy (kcal/mol) |
| --- | --- | --- |
| C[N-]S(=O)(=O)CSC | N | 345.7 |
| CNS(=O)(=O)[CH-]SC | C | 355.7 |